## Geometry, computed (gas phase, Å, at the energy minimum)

12
C5H4FNO
H -0.8667 -1.3720 -2.2148
C -0.1311 0.5922 -0.9672
H -0.3367 0.8985 -1.9823
H 0.6592 -0.1994 2.6619
C 0.4282 -0.0001 1.6251
H -0.1097 -2.0319 1.1620
O -0.7028 -1.7153 -1.3332
C -0.2835 -0.7132 -0.5291
C 0.3039 1.5133 -0.0236
N 0.5834 1.2745 1.2287
F 0.4526 2.7753 -0.4289
C 0.0032 -1.0219 0.8011
SMILES: Oc1ccnc(F)c1

25
C12H11NS
H -1.3527 0.8980 1.4306
S 3.9953 0.3647 2.8329
H -2.6718 -2.7434 -2.8294
C -0.3010 0.8151 1.6676
C 0.1038 0.5412 2.9608
H 1.1811 1.4069 -1.3454
C -1.8860 0.3506 -1.6882
C -2.6495 -0.6858 -2.2195
C 2.3012 0.5481 2.3820
C 0.2786 1.2581 -0.7513
C 0.6702 0.9699 0.6751
N 1.3846 0.4046 3.3325
H -0.6254 0.4205 3.7509
H -2.3305 1.3267 -1.5413
H -0.3007 -3.1230 -2.2244
H 2.7905 0.9426 0.3189
H -0.2886 2.1893 -0.7867
C -0.7488 -2.1508 -2.0750
H 3.7208 0.1410 4.1218
C -2.0822 -1.9380 -2.4150
H 1.0424 -1.2878 -1.2731
C 0.0081 -1.1159 -1.5436
C 1.9970 0.8323 1.0462
H -3.6841 -0.5121 -2.4797
C -0.5522 0.1474 -1.3465
SMILES: Sc1cc(Cc2ccccc2)ccn1

12
C5H5NS
C -0.1308 0.8357 0.2546
C -0.2203 -0.6995 -1.5769
H 0.7848 -2.3154 1.0421
N 0.1955 -1.7315 -0.8383
C 0.4477 -1.4761 0.4473
H -0.4235 -0.9117 -2.6187
H 0.0098 2.1974 2.1272
C 0.3038 -0.2286 1.0396
C -0.3989 0.5877 -1.0897
H -0.7384 1.3766 -1.7462
S -0.3566 2.4641 0.8699
H 0.5268 -0.0987 2.0891
SMILES: Sc1ccncc1

31
C15H15N
C 0.4271 4.5233 1.5480
H -1.7095 -0.2790 -2.9094
C 0.6069 -4.4076 -2.0149
H -2.1512 2.6395 2.6819
N -0.4572 -1.6809 -2.0832
H 1.4918 -3.5950 -0.1522
H -0.4076 -0.0919 2.4228
C -1.4200 0.1260 -0.8231
H -2.0447 1.0089 -0.8209
H 0.7856 -5.4210 -1.6905
C 0.0161 -1.4335 0.2509
H 1.2948 1.4340 0.4549
H 2.7700 -3.9661 -2.2570
C -0.9525 0.4387 1.6391
H 2.0980 3.7628 0.4342
C 0.7180 2.2067 0.9467
C 1.0123 -3.2993 -1.0741
C -1.2175 2.8848 2.1917
C 0.1578 -2.0959 -0.9719
H 1.6405 -2.8132 -3.1283
H -2.0058 0.4276 1.9261
C -0.7691 4.2021 2.1778
H -1.3553 4.9747 2.6551
H 0.5349 -1.8065 1.1251
H 0.7770 5.5458 1.5341
C 1.1688 3.5209 0.9307
H -0.2997 -4.2361 -2.5743
C 1.7798 -3.5472 -2.3496
C -0.4791 1.8732 1.5816
C -1.2263 -0.5917 -1.9923
C -0.7839 -0.3041 0.3409
SMILES: c1ccc(Cc2ccnc(C3CC3)c2)cc1

25
C15H9N
C 2.0397 -0.1939 -4.5570
H -0.2581 2.5692 -0.3155
H 1.1967 1.1214 -1.4527
C -0.2213 2.6997 3.0697
C -0.2758 3.1380 1.7510
C -1.6522 -4.6220 -0.9042
H -0.3864 4.1909 1.5345
C -0.0665 0.8586 0.9698
C 0.7345 -0.7765 -2.3356
C 0.0116 -0.1159 -0.1373
H 2.5664 0.0394 -5.4487
H 0.1087 -0.6253 2.5126
C 0.6886 0.1778 -1.3181
C 1.4384 -0.4782 -3.5510
C -0.0140 0.4274 2.2973
C -0.5899 -1.3683 -0.0418
C -0.0879 1.3421 3.3400
H -1.1515 -1.6535 0.8357
H -0.0365 0.9950 4.3621
H -2.1189 -5.5720 -0.8220
H -0.2828 3.4107 3.8810
N 0.1589 -1.9822 -2.2492
C -0.1961 2.2243 0.7077
C -0.4903 -2.2588 -1.1116
C -1.1154 -3.5479 -1.0167
SMILES: C#Cc1cc(-c2ccccc2)cc(C#C)n1